**Isomers (computed, gas phase, 298.15 K, machine-learned potential, ±0.8 kJ/mol)**

**C7H13NO**

| isomer | enthalpy above the lowest of these (kJ/mol) |
| --- | --- |
| NC[C@]12CCC[C@H]1OC2 | 0 |
| NC[C@]12CCC[C@@H]1OC2 | 135 |

**C8H11ClO**

| isomer | enthalpy above the lowest of these (kJ/mol) |
| --- | --- |
| OCC[C@@H]1C=C[C@H](Cl)C=C1 | 0 |
| OCC[C@@H]1C=C[C@@H](Cl)C=C1 | 4 |

**C13H16F3N3O2S**

| isomer | enthalpy above the lowest of these (kJ/mol) |
| --- | --- |
| CC[C@H](C)[C@@H](N)c1cc(O)c(S)c2[nH]nc(OC(F)(F)F)c12 | 0 |
| CC[C@H](C)[C@H](N)c1cc(O)c(S)c2[nH]nc(OC(F)(F)F)c12 | 4 |